Deprotonation enthalpies (calculated, gas phase, 298.15 K, ±0.02 eV)

**C=CC(O)C(=O)OCC(=O)OC**

| ion formed | atom | deprotonation enthalpy (eV) |
| --- | --- | --- |
| C=C[C-](O)C(=O)OCC(=O)OC | C | 15.144 |
| C=CC(O)C(=O)O[CH-]C(=O)OC | C | 15.646 |
| C=CC([O-])C(=O)OCC(=O)OC | O | 15.795 |

**C=CNC(C=C)C=C**

| ion formed | atom | deprotonation enthalpy (eV) |
| --- | --- | --- |
| C=C[N-]C(C=C)C=C | N | 15.846 |

**CC(CCl)CC(=O)O**

| ion formed | atom | deprotonation enthalpy (eV) |
| --- | --- | --- |
| CC(CCl)CC(=O)[O-] | O | 14.736 |
| CC([CH-]C(=O)O)CCl | C | 15.583 |

**CCC=CS(C)(=O)=O**

| ion formed | atom | deprotonation enthalpy (eV) |
| --- | --- | --- |
| [CH2-]S(=O)(=O)C=CCC | C | 15.899 |

**NC(=O)c1cccc(S(N)(=O)=O)c1**

| ion formed | atom | deprotonation enthalpy (eV) |
| --- | --- | --- |
| [NH-]S(=O)(=O)c1cccc(C(N)=O)c1 | N | 14.573 |
| [NH-]C(=O)c1cccc(S(N)(=O)=O)c1 | N | 14.929 |